Vibrations (computed, gas phase, harmonic)

N#Cc1c[nH]c(S(=O)(=O)N[C@@H](OCC[N+](=O)[O-])C(F)(F)F)n1, C8H8F3N5O5S:

Harmonic vibrations (cm^-1): 17, 26, 33, 41, 46, 61, 64, 85, 108, 112, 124, 158, 201, 206, 217, 257, 278, 295, 313, 330, 356, 398, 414, 455, 487, 505, 513, 528, 552, 561, 574, 603, 616, 631, 636, 664, 683, 696, 712, 722, 814, 883, 891, 896, 956, 991, 1011, 1026, 1082, 1116, 1128, 1145, 1168, 1188, 1198, 1233, 1240, 1256, 1291, 1296, 1317, 1336, 1363, 1373, 1399, 1413, 1434, 1447, 1467, 1472, 1485, 1509, 1518, 1572, 1620, 2297, 3051, 3080, 3103, 3117, 3181, 3292, 3574, 3640
Zero-point energy: 123.2 kcal/mol
Entropy at 298.15 K (vibrations below 60 cm^-1 counted as 60): 633.0 J/(mol K)
Rotational constants (GHz): 0.327, 0.230, 0.166

N#Cc1c[nH]c(S(=O)(=O)NCS[C@@H]2C[C@@H](/C=N/O)[C@@H]3OCC[C@@H]32)n1, C13H17N5O4S2:

Harmonic vibrations (cm^-1): 10, 27, 36, 48, 60, 67, 85, 98, 112, 121, 132, 157, 179, 198, 202, 217, 228, 244, 277, 314, 320, 335, 347, 355, 373, 387, 395, 441, 453, 473, 489, 544, 560, 563, 593, 595, 644, 646, 651, 689, 705, 722, 766, 780, 794, 812, 860, 884, 903, 917, 936, 943, 951, 959, 981, 987, 988, 1004, 1007, 1031, 1066, 1088, 1092, 1110, 1115, 1126, 1148, 1180, 1192, 1211, 1225, 1234, 1249, 1260, 1277, 1290, 1296, 1298, 1305, 1306, 1323, 1335, 1341, 1352, 1359, 1369, 1375, 1387, 1403, 1439, 1445, 1458, 1484, 1496, 1497, 1511, 1525, 1563, 1703, 2293, 2995, 3030, 3043, 3051, 3064, 3067, 3071, 3088, 3116, 3119, 3121, 3125, 3134, 3287, 3577, 3634, 3840
Zero-point energy: 198.3 kcal/mol
Entropy at 298.15 K (vibrations below 60 cm^-1 counted as 60): 663.1 J/(mol K)
Rotational constants (GHz): 0.277, 0.184, 0.156

N#Cc1c[nH]c(S(=O)(=O)NCS[C@@H]2C[C@@H](/C=N/O)[C@H]3OCC[C@H]32)n1, C13H17N5O4S2:

Harmonic vibrations (cm^-1): 25, 42, 45, 59, 86, 90, 100, 114, 119, 139, 156, 173, 196, 208, 212, 229, 256, 271, 300, 316, 328, 338, 372, 391, 405, 430, 483, 491, 510, 524, 527, 546, 561, 596, 604, 632, 637, 649, 663, 683, 708, 716, 782, 801, 810, 821, 848, 860, 882, 899, 937, 954, 963, 973, 980, 995, 1009, 1016, 1019, 1028, 1073, 1086, 1112, 1117, 1127, 1140, 1156, 1175, 1193, 1220, 1224, 1234, 1249, 1261, 1276, 1295, 1299, 1311, 1318, 1322, 1327, 1336, 1343, 1360, 1363, 1376, 1387, 1399, 1400, 1459, 1477, 1484, 1495, 1505, 1511, 1525, 1556, 1566, 1700, 2292, 3005, 3009, 3052, 3064, 3070, 3086, 3086, 3089, 3122, 3134, 3144, 3148, 3157, 3251, 3289, 3640, 3736
Zero-point energy: 199.6 kcal/mol
Entropy at 298.15 K (vibrations below 60 cm^-1 counted as 60): 639.8 J/(mol K)
Rotational constants (GHz): 0.272, 0.214, 0.172

N#Cc1c[nH]c(S(=O)(=O)NCS[C@@H]2C[C@@H](/C=N\O)[C@@H]3OCC[C@@H]32)n1, C13H17N5O4S2:

Harmonic vibrations (cm^-1): 14, 16, 23, 36, 45, 66, 73, 81, 103, 120, 127, 153, 182, 193, 194, 210, 236, 268, 281, 292, 319, 332, 370, 380, 388, 416, 450, 468, 485, 525, 529, 544, 562, 576, 592, 610, 623, 649, 679, 684, 710, 720, 760, 775, 794, 814, 856, 860, 894, 903, 907, 935, 949, 964, 974, 980, 990, 994, 1008, 1024, 1067, 1086, 1088, 1117, 1118, 1130, 1149, 1183, 1202, 1214, 1230, 1233, 1245, 1254, 1270, 1288, 1292, 1295, 1309, 1321, 1328, 1339, 1345, 1349, 1359, 1364, 1377, 1390, 1397, 1402, 1451, 1462, 1482, 1490, 1501, 1514, 1525, 1570, 1700, 2297, 2997, 3053, 3060, 3060, 3062, 3071, 3089, 3091, 3112, 3120, 3126, 3134, 3163, 3288, 3588, 3643, 3845
Zero-point energy: 198.6 kcal/mol
Entropy at 298.15 K (vibrations below 60 cm^-1 counted as 60): 666.9 J/(mol K)
Rotational constants (GHz): 0.425, 0.099, 0.087

N#Cc1c[nH]nc1Cl, C4H2ClN3:

Harmonic vibrations (cm^-1): 117, 161, 255, 308, 468, 492, 551, 580, 607, 662, 696, 840, 947, 1082, 1106, 1210, 1330, 1385, 1431, 1507, 1590, 2295, 3281, 3681
Zero-point energy: 38.0 kcal/mol
Entropy at 298.15 K (vibrations below 60 cm^-1 counted as 60): 343.3 J/(mol K)
Rotational constants (GHz): 2.122, 1.928, 1.010

N#Cc1cc(B(O)O)c[nH]1, C5H5BN2O2:

Harmonic vibrations (cm^-1): 62, 98, 104, 183, 204, 327, 407, 425, 476, 508, 536, 550, 557, 617, 645, 660, 700, 837, 870, 951, 956, 990, 1025, 1124, 1143, 1244, 1272, 1366, 1410, 1422, 1466, 1528, 1607, 2275, 3264, 3268, 3674, 3882, 3886
Zero-point energy: 66.5 kcal/mol
Entropy at 298.15 K (vibrations below 60 cm^-1 counted as 60): 395.8 J/(mol K)
Rotational constants (GHz): 3.888, 0.691, 0.587